Conformers (calculated, isolated molecules, atoms numbered as in the SMILES, hydrogens last, machine-learned potential, ±0.1 kcal/mol)

**NCC1=CCC[C@H]1C(F)(F)F**

conformer	shape	ΔE (kcal/mol)
1	H12-N1-C2-C3 170°; N1-C2-C3-C4 122°; C6-C7-C8-F9 55°	0.00
2	H12-N1-C2-C3 67°; N1-C2-C3-C4 115°; C6-C7-C8-F9 -175°	0.43
3	H12-N1-C2-C3 68°; N1-C2-C3-C4 10°; C6-C7-C8-F9 176°	0.52
4	H12-N1-C2-C3 168°; N1-C2-C3-C4 112°; C6-C7-C8-F9 -55°	0.85
5	H12-N1-C2-C3 -63°; N1-C2-C3-C4 -89°; C6-C7-C8-F9 -179°	1.47

**NCC1=CCC[C@H]1C1CC1**

conformer	shape	ΔE (kcal/mol)
1	H11-N1-C2-C3 -67°; N1-C2-C3-C4 113°; C6-C7-C8-C9 -157°	0.00
2	H11-N1-C2-C3 -59°; N1-C2-C3-C4 -1°; C6-C7-C8-C9 -154°	0.16
3	H11-N1-C2-C3 64°; N1-C2-C3-C4 120°; C6-C7-C8-C9 -86°	0.56
4	H11-N1-C2-C3 179°; N1-C2-C3-C4 -3°; C6-C7-C8-C9 -85°	0.93
5	H11-N1-C2-C3 -53°; N1-C2-C3-C4 114°; C6-C7-C8-C9 -25°	1.60

**NCC1=CCC[C@H]1C1CCC1**

conformer	shape	ΔE (kcal/mol)
1	H12-N1-C2-C3 -60°; N1-C2-C3-C4 1°; C6-C7-C8-C9 -167°	0.00
2	H12-N1-C2-C3 177°; N1-C2-C3-C4 126°; C6-C7-C8-C9 -69°	0.02
3	H12-N1-C2-C3 56°; N1-C2-C3-C4 4°; C6-C7-C8-C9 -60°	0.65
4	H12-N1-C2-C3 63°; N1-C2-C3-C4 -104°; C6-C7-C8-C9 -61°	0.76
5	H12-N1-C2-C3 63°; N1-C2-C3-C4 116°; C6-C7-C8-C9 59°	0.81

**NCC1=CCC[C@H]1Cl**

conformer	shape	ΔE (kcal/mol)
1	H9-N1-C2-C3 170°; N1-C2-C3-C4 122°	0.00
2	H9-N1-C2-C3 -67°; N1-C2-C3-C4 -7°	0.49
3	H9-N1-C2-C3 -50°; N1-C2-C3-C4 123°	0.64
4	H9-N1-C2-C3 177°; N1-C2-C3-C4 -7°	1.42
5	H9-N1-C2-C3 -61°; N1-C2-C3-C4 -100°	1.68

**NCC1=CCC[C@H]1[SiH3]**

conformer	shape	ΔE (kcal/mol)
1	H9-N1-C2-C3 -170°; N1-C2-C3-C4 -119°	0.00
2	H9-N1-C2-C3 58°; N1-C2-C3-C4 2°	0.44
3	H9-N1-C2-C3 -51°; N1-C2-C3-C4 119°	0.73
4	H9-N1-C2-C3 -177°; N1-C2-C3-C4 7°	0.86
5	H9-N1-C2-C3 -175°; N1-C2-C3-C4 121°	2.16

**NC[C@H]1C=CCC1**

conformer	shape	ΔE (kcal/mol)
1	H8-N1-C2-C3 63°; N1-C2-C3-C4 -62°	0.00
2	H8-N1-C2-C3 -65°; N1-C2-C3-C4 -60°	0.34
3	H8-N1-C2-C3 -175°; N1-C2-C3-C4 65°	0.58
4	H8-N1-C2-C3 60°; N1-C2-C3-C4 -179°	0.66
5	H8-N1-C2-C3 52°; N1-C2-C3-C4 -56°	0.77